Enthalpies of isomers, computed (isolated molecules, 298.15 K):

**C14H20N2O (±0.03 eV)**

{"isomer": "CC(C)(C)[C@@]1(/C=C/c2ccnnc2)CCCO1", "delta_h_relative_to_the_lowest_isomer_listed_ev": 0.948}
{"isomer": "NN[C@@H]1CCCC[C@H]1CC(=O)c1ccccc1", "delta_h_relative_to_the_lowest_isomer_listed_ev": 0.000}

**C15H19FN2O3 (±0.04 eV)**

{"isomer": "CO[C@@H]1CC[C@](C)(/C(=N/c2ccccc2)[N+](=O)[O-])[C@@H](F)C1", "delta_h_relative_to_the_lowest_isomer_listed_ev": 3.120}
{"isomer": "COC(=O)c1cc(F)cnc1CC[C@@]12CCC[C@@H]1NCO2", "delta_h_relative_to_the_lowest_isomer_listed_ev": 0.000}

**C8H14O (±0.018 eV)**

{"isomer": "C=C[C@@H]1CO[C@H](CC)C1", "delta_h_relative_to_the_lowest_isomer_listed_ev": 1.129}
{"isomer": "CC(C)(C)[C@@H]1CCC1=O", "delta_h_relative_to_the_lowest_isomer_listed_ev": 0.776}
{"isomer": "CC(C)[C@@H]1CCCC1=O", "delta_h_relative_to_the_lowest_isomer_listed_ev": 0.063}
{"isomer": "CC[C@@H]1CC[C@@H](C)C1=O", "delta_h_relative_to_the_lowest_isomer_listed_ev": 0.023}
{"isomer": "CCC1CCC(=O)CC1", "delta_h_relative_to_the_lowest_isomer_listed_ev": 0.000}